# Computed bond lengths and angles (gas phase, atoms numbered as in the SMILES, hydrogens last)

## O=C(C/C=N\O)N[C@H]1NCC[C@H]1Cl

bond: length (Å)
O1=C2: 1.222
C2-C3: 1.527
C3-C4: 1.498
C4=N5: 1.277
N5-O6: 1.409
C2-N7: 1.350
N7-C8: 1.459
C8-N9: 1.441
N9-C10: 1.468
C10-C11: 1.542
C11-C12: 1.532
C12-Cl13: 1.785
C12-C8: 1.526
C3-H14: 1.085
C3-H15: 1.090
C4-H16: 1.082
O6-H17: 0.960
N7-H18: 1.010
C8-H19: 1.089
N9-H20: 1.011
C10-H21: 1.087
C10-H22: 1.094
C11-H23: 1.087
C11-H24: 1.088
C12-H25: 1.084

angle: value (degrees)
O1-C2-C3: 121.8
O1-C2-N7: 123.4
C3-C2-N7: 114.8
C2-C3-C4: 112.3
C3-C4-N5: 126.8
C4-N5-O6: 111.0
C2-N7-C8: 121.2
N7-C8-N9: 114.4
N7-C8-C12: 109.8
N9-C8-C12: 99.2
C8-N9-C10: 106.7
N9-C10-C11: 103.7
C10-C11-C12: 103.8
C11-C12-Cl13: 113.2

## CN[C@H]1CC[C@](NC(=O)[C@@H]2CCO2)(NS(=O)(=O)C2CCCCC2)C1

bond: length (Å)
C1-N2: 1.455
N2-C3: 1.448
C3-C4: 1.537
C4-C5: 1.528
C5-C6: 1.558
C6-N7: 1.453
N7-C8: 1.349
C8=O9: 1.223
C8-C10: 1.516
C10-C11: 1.538
C11-C12: 1.534
C12-O13: 1.449
C6-N14: 1.478
N14-S15: 1.650
S15=O16: 1.433
S15=O17: 1.430
S15-C18: 1.781
C18-C19: 1.526
C19-C20: 1.527
C20-C21: 1.525
C21-C22: 1.524
C22-C23: 1.527
C6-C24: 1.539
C24-C3: 1.523
O13-C10: 1.443
C23-C18: 1.525
C1-H25: 1.096
C1-H26: 1.088
C1-H27: 1.090
N2-H28: 1.013
C3-H29: 1.097
C4-H30: 1.089
C4-H31: 1.092
C5-H32: 1.091
C5-H33: 1.085
N7-H34: 1.011
C10-H35: 1.089
C11-H36: 1.085
C11-H37: 1.086
C12-H38: 1.091
C12-H39: 1.088
N14-H40: 1.010
C18-H41: 1.096
C19-H42: 1.094
C19-H43: 1.089
C20-H44: 1.090
C20-H45: 1.094
C21-H46: 1.090
C21-H47: 1.094
C22-H48: 1.094
C22-H49: 1.091
C23-H50: 1.090
C23-H51: 1.094
C24-H52: 1.086
C24-H53: 1.093

angle: value (degrees)
C1-N2-C3: 113.4
N2-C3-C4: 117.7
N2-C3-C24: 111.7
C4-C3-C24: 102.0
C3-C4-C5: 103.9
C4-C5-C6: 106.2
C5-C6-N7: 112.4
C5-C6-N14: 106.2
C5-C6-C24: 104.8
N7-C6-N14: 106.7
N7-C6-C24: 113.2
N14-C6-C24: 113.4
C6-N7-C8: 122.9
N7-C8-O9: 125.8

## CN[C@H]1CC[C@@](NC(=O)[C@H]2CCO2)(NS(=O)(=O)C2CCCCC2)C1

bond: length (Å)
C1-N2: 1.459
N2-C3: 1.470
C3-C4: 1.530
C4-C5: 1.536
C5-C6: 1.556
C6-N7: 1.448
N7-C8: 1.344
C8=O9: 1.224
C8-C10: 1.517
C10-C11: 1.539
C11-C12: 1.533
C12-O13: 1.454
C6-N14: 1.478
N14-S15: 1.650
S15=O16: 1.432
S15=O17: 1.436
S15-C18: 1.781
C18-C19: 1.525
C19-C20: 1.527
C20-C21: 1.525
C21-C22: 1.525
C22-C23: 1.527
C6-C24: 1.541
C24-C3: 1.522
O13-C10: 1.444
C23-C18: 1.524
C1-H25: 1.096
C1-H26: 1.087
C1-H27: 1.088
N2-H28: 1.013
C3-H29: 1.097
C4-H30: 1.088
C4-H31: 1.090
C5-H32: 1.088
C5-H33: 1.086
N7-H34: 1.008
C10-H35: 1.089
C11-H36: 1.086
C11-H37: 1.085
C12-H38: 1.088
C12-H39: 1.090
N14-H40: 1.024
C18-H41: 1.096
C19-H42: 1.094
C19-H43: 1.089
C20-H44: 1.091
C20-H45: 1.094
C21-H46: 1.091
C21-H47: 1.094
C22-H48: 1.094
C22-H49: 1.090
C23-H50: 1.094
C23-H51: 1.090
C24-H52: 1.088
C24-H53: 1.090

angle: value (degrees)
C1-N2-C3: 114.3
N2-C3-C4: 112.5
N2-C3-C24: 108.4
C4-C3-C24: 101.5
C3-C4-C5: 105.8
C4-C5-C6: 105.7
C5-C6-N7: 114.4
C5-C6-N14: 112.4
C5-C6-C24: 104.4
N7-C6-N14: 107.3
N7-C6-C24: 111.5
N14-C6-C24: 106.7
C6-N7-C8: 123.7
N7-C8-O9: 125.7

## CC(=O)N/C=C\[C@H](C=O)c1ccco1

bond: length (Å)
C1-C2: 1.506
C2=O3: 1.213
C2-N4: 1.378
N4-C5: 1.386
C5=C6: 1.339
C6-C7: 1.514
C7-C8: 1.518
C8=O9: 1.211
C7-C10: 1.486
C10:C11: 1.356
C11:C12: 1.433
C12:C13: 1.353
C13:O14: 1.363
O14:C10: 1.364
C1-H15: 1.085
C1-H16: 1.090
C1-H17: 1.088
N4-H18: 1.010
C5-H19: 1.080
C6-H20: 1.079
C7-H21: 1.093
C8-H22: 1.101
C11-H23: 1.075
C12-H24: 1.075
C13-H25: 1.074

angle: value (degrees)
C1-C2-O3: 123.3
C1-C2-N4: 114.3
O3-C2-N4: 122.3
C2-N4-C5: 121.7
N4-C5-C6: 124.3
C5-C6-C7: 122.9
C6-C7-C8: 107.2
C6-C7-C10: 112.9
C8-C7-C10: 111.2
C7-C8-O9: 122.6
C7-C10-C11: 133.3
C7-C10-O14: 116.5
C11-C10-O14: 110.2
C10-C11-C12: 106.3

## c1cnc2c(c1)cnc1cn[nH]c12

bond: length (Å)
C1:C2: 1.408
C2:N3: 1.321
N3:C4: 1.351
C4:C5: 1.412
C5:C6: 1.406
C5:C7: 1.439
C7:N8: 1.305
N8:C9: 1.366
C9:C10: 1.418
C10:N11: 1.323
N11:N12: 1.352
N12:C13: 1.348
C6:C1: 1.375
C13:C9: 1.395
C13:C4: 1.416
C1-H14: 1.080
C2-H15: 1.083
C6-H16: 1.082
C7-H17: 1.085
C10-H18: 1.076
N12-H19: 1.003

angle: value (degrees)
C2-C1-C6: 119.0
C1-C2-N3: 124.2
C2-N3-C4: 116.4
N3-C4-C5: 124.3
N3-C4-C13: 121.5
C5-C4-C13: 114.2
C4-C5-C6: 117.2
C4-C5-C7: 120.0
C6-C5-C7: 122.7
C5-C6-C1: 118.8
C5-C7-N8: 125.0
C7-N8-C9: 115.3
N8-C9-C10: 131.0
N8-C9-C13: 124.5